**Computed deprotonation enthalpies (isolated molecules, 298.15 K, ±0.02 eV)**

**CSc1cccc(O)n1**

ion formed        atom  deprotonation enthalpy (eV)
CSc1cccc([O-])n1  O     14.887

**NS(=O)(=O)C1CNOC1**

ion formed             atom  deprotonation enthalpy (eV)
[NH-]S(=O)(=O)C1CNOC1  N     14.690
NS(=O)(=O)[C-]1CNOC1   C     15.656